Enthalpies of homolysis, computed (gas phase, 298.15 K, some bonds left out, ±2 kJ/mol)

COCC=CC(=O)CC#N:

{"bond": "C-O", "radicals_formed": "methoxy radical, C[O] + [CH2]C=CC(=O)CC#N", "enthalpy_of_homolysis_kj_per_mol": 281.6}
{"bond": "C-C", "radicals_formed": "COCC=C[C]=O + [CH2]C#N", "enthalpy_of_homolysis_kj_per_mol": 311.2}
{"bond": "C-H", "radicals_formed": "CO[CH]C=CC(=O)CC#N + hydrogen atom, [H]", "enthalpy_of_homolysis_kj_per_mol": 314.4}
{"bond": "C-O", "radicals_formed": "methyl radical, [CH3] + N#CCC(=O)C=CC[O]", "enthalpy_of_homolysis_kj_per_mol": 355.0}
{"bond": "C-H", "radicals_formed": "COCC=CC(=O)[CH]C#N + hydrogen atom, [H]", "enthalpy_of_homolysis_kj_per_mol": 371.5}
{"bond": "C-H", "radicals_formed": "[CH2]OCC=CC(=O)CC#N + hydrogen atom, [H]", "enthalpy_of_homolysis_kj_per_mol": 406.0}
{"bond": "C-C", "radicals_formed": "[CH2]OC + [CH]=CC(=O)CC#N", "enthalpy_of_homolysis_kj_per_mol": 412.5}
{"bond": "C-C", "radicals_formed": "[CH]=CCOC + N#CC[C]=O", "enthalpy_of_homolysis_kj_per_mol": 417.1}
{"bond": "C-H", "radicals_formed": "COC[C]=CC(=O)CC#N + hydrogen atom, [H]", "enthalpy_of_homolysis_kj_per_mol": 455.7}
{"bond": "C-C", "radicals_formed": "[CH2]C(=O)C=CCOC + [C]#N", "enthalpy_of_homolysis_kj_per_mol": 469.0}
{"bond": "C-H", "radicals_formed": "COCC=[C]C(=O)CC#N + hydrogen atom, [H]", "enthalpy_of_homolysis_kj_per_mol": 472.2}

CC(=O)Nc1cnccc1C1CC1:

{"bond": "C-N", "radicals_formed": "acetyl radical, C[C]=O + [NH]c1cnccc1C1CC1", "enthalpy_of_homolysis_kj_per_mol": 341.5}
{"bond": "C-C", "radicals_formed": "methyl radical, [CH3] + O=[C]Nc1cnccc1C1CC1", "enthalpy_of_homolysis_kj_per_mol": 368.7}
{"bond": "N-H", "radicals_formed": "CC(=O)[N]c1cnccc1C1CC1 + hydrogen atom, [H]", "enthalpy_of_homolysis_kj_per_mol": 402.0}
{"bond": "C-H", "radicals_formed": "CC(=O)Nc1cnccc1[C]1CC1 + hydrogen atom, [H]", "enthalpy_of_homolysis_kj_per_mol": 406.7}
{"bond": "C-H", "radicals_formed": "[CH2]C(=O)Nc1cnccc1C1CC1 + hydrogen atom, [H]", "enthalpy_of_homolysis_kj_per_mol": 409.7}
{"bond": "C-H", "radicals_formed": "CC(=O)Nc1[c]nccc1C1CC1 + hydrogen atom, [H]", "enthalpy_of_homolysis_kj_per_mol": 448.4}
{"bond": "C-H", "radicals_formed": "CC(=O)Nc1cn[c]cc1C1CC1 + hydrogen atom, [H]", "enthalpy_of_homolysis_kj_per_mol": 450.5}
{"bond": "C-N", "radicals_formed": "CC([NH])=O + [c]1cnccc1C1CC1", "enthalpy_of_homolysis_kj_per_mol": 452.9}
{"bond": "C-H", "radicals_formed": "CC(=O)Nc1cnccc1C1[CH]C1 + hydrogen atom, [H]", "enthalpy_of_homolysis_kj_per_mol": 457.0}
{"bond": "C-C", "radicals_formed": "CC(=O)Nc1[c]ccnc1 + [CH]1CC1", "enthalpy_of_homolysis_kj_per_mol": 471.7}
{"bond": "C-H", "radicals_formed": "CC(=O)Nc1cnc[c]c1C1CC1 + hydrogen atom, [H]", "enthalpy_of_homolysis_kj_per_mol": 472.5}

COC(=O)CC(=O)C=CCCl:

{"bond": "C-Cl", "radicals_formed": "[CH2]C=CC(=O)CC(=O)OC + chlorine atom, [Cl]", "enthalpy_of_homolysis_kj_per_mol": 276.4}
{"bond": "C-C", "radicals_formed": "[CH2]C(=O)OC + O=[C]C=CCCl", "enthalpy_of_homolysis_kj_per_mol": 328.0}
{"bond": "C-H", "radicals_formed": "COC(=O)CC(=O)C=C[CH]Cl + hydrogen atom, [H]", "enthalpy_of_homolysis_kj_per_mol": 338.5}
{"bond": "C-C", "radicals_formed": "CO[C]=O + [CH2]C(=O)C=CCCl", "enthalpy_of_homolysis_kj_per_mol": 357.6}
{"bond": "C-O", "radicals_formed": "methyl radical, [CH3] + [O]C(=O)CC(=O)C=CCCl", "enthalpy_of_homolysis_kj_per_mol": 372.3}
{"bond": "C-H", "radicals_formed": "COC(=O)[CH]C(=O)C=CCCl + hydrogen atom, [H]", "enthalpy_of_homolysis_kj_per_mol": 387.5}
{"bond": "C-C", "radicals_formed": "COC(=O)C[C]=O + [CH]=CCCl", "enthalpy_of_homolysis_kj_per_mol": 406.7}
{"bond": "C-C", "radicals_formed": "[CH]=CC(=O)CC(=O)OC + [CH2]Cl", "enthalpy_of_homolysis_kj_per_mol": 413.7}
{"bond": "C-H", "radicals_formed": "[CH2]OC(=O)CC(=O)C=CCCl + hydrogen atom, [H]", "enthalpy_of_homolysis_kj_per_mol": 417.8}
{"bond": "C-O", "radicals_formed": "methoxy radical, C[O] + O=[C]CC(=O)C=CCCl", "enthalpy_of_homolysis_kj_per_mol": 420.4}
{"bond": "C-H", "radicals_formed": "COC(=O)CC(=O)[C]=CCCl + hydrogen atom, [H]", "enthalpy_of_homolysis_kj_per_mol": 455.4}
{"bond": "C-H", "radicals_formed": "COC(=O)CC(=O)C=[C]CCl + hydrogen atom, [H]", "enthalpy_of_homolysis_kj_per_mol": 462.0}

CS(=O)(=O)c1cnc([N+](=O)[O-])nc1:

{"bond": "C-N", "radicals_formed": "CS(=O)(=O)c1cn[c]nc1 + O=[N+][O-]", "enthalpy_of_homolysis_kj_per_mol": 261.8}
{"bond": "C-S", "radicals_formed": "methyl radical, [CH3] + O=[N+]([O-])c1ncc([S](=O)=O)cn1", "enthalpy_of_homolysis_kj_per_mol": 307.6}
{"bond": "C-S", "radicals_formed": "C[S](=O)=O + O=[N+]([O-])c1nc[c]cn1", "enthalpy_of_homolysis_kj_per_mol": 340.4}
{"bond": "C-H", "radicals_formed": "[CH2]S(=O)(=O)c1cnc([N+](=O)[O-])nc1 + hydrogen atom, [H]", "enthalpy_of_homolysis_kj_per_mol": 437.6}
{"bond": "C-H", "radicals_formed": "CS(=O)(=O)c1[c]nc([N+](=O)[O-])nc1 + hydrogen atom, [H]", "enthalpy_of_homolysis_kj_per_mol": 460.3}

COC(=O)C(NC(=O)c1ccccc1)C(N)=O:

{"bond": "C-C", "radicals_formed": "COC(=O)[CH]NC(=O)c1ccccc1 + N[C]=O", "enthalpy_of_homolysis_kj_per_mol": 302.9}
{"bond": "C-C", "radicals_formed": "CO[C]=O + NC(=O)[CH]NC(=O)c1ccccc1", "enthalpy_of_homolysis_kj_per_mol": 326.2}
{"bond": "C-H", "radicals_formed": "COC(=O)[C](NC(=O)c1ccccc1)C(N)=O + hydrogen atom, [H]", "enthalpy_of_homolysis_kj_per_mol": 352.2}
{"bond": "C-N", "radicals_formed": "COC(=O)[CH]C(N)=O + [NH]C(=O)c1ccccc1", "enthalpy_of_homolysis_kj_per_mol": 369.6}
{"bond": "C-O", "radicals_formed": "methyl radical, [CH3] + NC(=O)C(NC(=O)c1ccccc1)C([O])=O", "enthalpy_of_homolysis_kj_per_mol": 378.6}
{"bond": "C-N", "radicals_formed": "COC(=O)C([NH])C(N)=O + O=[C]c1ccccc1", "enthalpy_of_homolysis_kj_per_mol": 414.2}
{"bond": "C-H", "radicals_formed": "[CH2]OC(=O)C(NC(=O)c1ccccc1)C(N)=O + hydrogen atom, [H]", "enthalpy_of_homolysis_kj_per_mol": 420.2}
{"bond": "C-O", "radicals_formed": "methoxy radical, C[O] + NC(=O)C([C]=O)NC(=O)c1ccccc1", "enthalpy_of_homolysis_kj_per_mol": 427.7}
{"bond": "C-C", "radicals_formed": "COC(=O)C(N[C]=O)C(N)=O + phenyl radical, [c]1ccccc1", "enthalpy_of_homolysis_kj_per_mol": 432.7}
{"bond": "C-N", "radicals_formed": "COC(=O)C([C]=O)NC(=O)c1ccccc1 + amino radical, [NH2]", "enthalpy_of_homolysis_kj_per_mol": 436.0}
{"bond": "N-H", "radicals_formed": "COC(=O)C([N]C(=O)c1ccccc1)C(N)=O + hydrogen atom, [H]", "enthalpy_of_homolysis_kj_per_mol": 466.0}
{"bond": "C-H", "radicals_formed": "COC(=O)C(NC(=O)c1[c]cccc1)C(N)=O + hydrogen atom, [H]", "enthalpy_of_homolysis_kj_per_mol": 467.3}
{"bond": "C-H", "radicals_formed": "COC(=O)C(NC(=O)c1c[c]ccc1)C(N)=O + hydrogen atom, [H]", "enthalpy_of_homolysis_kj_per_mol": 472.6}
{"bond": "C-H", "radicals_formed": "COC(=O)C(NC(=O)c1cc[c]cc1)C(N)=O + hydrogen atom, [H]", "enthalpy_of_homolysis_kj_per_mol": 472.7}
{"bond": "N-H", "radicals_formed": "COC(=O)C(NC(=O)c1ccccc1)C([NH])=O + hydrogen atom, [H]", "enthalpy_of_homolysis_kj_per_mol": 484.8}

COOC(C)CCOC(C)=O:

{"bond": "O-O", "radicals_formed": "methoxy radical, C[O] + CC(=O)OCCC(C)[O]", "enthalpy_of_homolysis_kj_per_mol": 165.1}
{"bond": "C-O", "radicals_formed": "methyl radical, [CH3] + CC(=O)OCCC(C)O[O]", "enthalpy_of_homolysis_kj_per_mol": 279.1}
{"bond": "C-O", "radicals_formed": "CO[O] + C[CH]CCOC(C)=O", "enthalpy_of_homolysis_kj_per_mol": 296.7}
{"bond": "C-O", "radicals_formed": "[CH2]CC(C)OOC + CC([O])=O", "enthalpy_of_homolysis_kj_per_mol": 375.2}
{"bond": "C-C", "radicals_formed": "[CH2]C(C)OOC + [CH2]OC(C)=O", "enthalpy_of_homolysis_kj_per_mol": 381.3}
{"bond": "C-C", "radicals_formed": "COOC(C)CCO[C]=O + methyl radical, [CH3]", "enthalpy_of_homolysis_kj_per_mol": 393.7}
{"bond": "C-H", "radicals_formed": "[CH2]C(=O)OCCC(C)OOC + hydrogen atom, [H]", "enthalpy_of_homolysis_kj_per_mol": 412.1}
{"bond": "C-H", "radicals_formed": "COOC(C)C[CH]OC(C)=O + hydrogen atom, [H]", "enthalpy_of_homolysis_kj_per_mol": 412.2}
{"bond": "C-O", "radicals_formed": "COOC(C)CC[O] + acetyl radical, C[C]=O", "enthalpy_of_homolysis_kj_per_mol": 417.4}
{"bond": "C-H", "radicals_formed": "COOC(C)[CH]COC(C)=O + hydrogen atom, [H]", "enthalpy_of_homolysis_kj_per_mol": 423.4}
{"bond": "C-H", "radicals_formed": "[CH2]C(CCOC(C)=O)OOC + hydrogen atom, [H]", "enthalpy_of_homolysis_kj_per_mol": 431.7}

CC(=O)NCCCCOC(C)=O:

{"bond": "C-C", "radicals_formed": "[CH2]NC(C)=O + [CH2]CCOC(C)=O", "enthalpy_of_homolysis_kj_per_mol": 358.5}
{"bond": "C-C", "radicals_formed": "methyl radical, [CH3] + CC(=O)OCCCCN[C]=O", "enthalpy_of_homolysis_kj_per_mol": 370.8}
{"bond": "C-O", "radicals_formed": "[CH2]CCCNC(C)=O + CC([O])=O", "enthalpy_of_homolysis_kj_per_mol": 382.4}
{"bond": "C-C", "radicals_formed": "[CH2]CCNC(C)=O + [CH2]OC(C)=O", "enthalpy_of_homolysis_kj_per_mol": 383.3}
{"bond": "C-C", "radicals_formed": "[CH2]CNC(C)=O + [CH2]COC(C)=O", "enthalpy_of_homolysis_kj_per_mol": 390.0}
{"bond": "C-H", "radicals_formed": "CC(=O)N[CH]CCCOC(C)=O + hydrogen atom, [H]", "enthalpy_of_homolysis_kj_per_mol": 397.5}
{"bond": "C-C", "radicals_formed": "CC(=O)NCCCCO[C]=O + methyl radical, [CH3]", "enthalpy_of_homolysis_kj_per_mol": 399.9}
{"bond": "C-N", "radicals_formed": "CC([NH])=O + [CH2]CCCOC(C)=O", "enthalpy_of_homolysis_kj_per_mol": 410.0}
{"bond": "C-N", "radicals_formed": "acetyl radical, C[C]=O + CC(=O)OCCCC[NH]", "enthalpy_of_homolysis_kj_per_mol": 410.4}
{"bond": "C-H", "radicals_formed": "[CH2]C(=O)NCCCCOC(C)=O + hydrogen atom, [H]", "enthalpy_of_homolysis_kj_per_mol": 411.3}
{"bond": "C-H", "radicals_formed": "[CH2]C(=O)OCCCCNC(C)=O + hydrogen atom, [H]", "enthalpy_of_homolysis_kj_per_mol": 412.1}
{"bond": "C-H", "radicals_formed": "CC(=O)NCC[CH]COC(C)=O + hydrogen atom, [H]", "enthalpy_of_homolysis_kj_per_mol": 412.7}
{"bond": "C-H", "radicals_formed": "CC(=O)NC[CH]CCOC(C)=O + hydrogen atom, [H]", "enthalpy_of_homolysis_kj_per_mol": 415.4}
{"bond": "C-H", "radicals_formed": "CC(=O)NCCC[CH]OC(C)=O + hydrogen atom, [H]", "enthalpy_of_homolysis_kj_per_mol": 421.6}
{"bond": "C-O", "radicals_formed": "CC(=O)NCCCC[O] + acetyl radical, C[C]=O", "enthalpy_of_homolysis_kj_per_mol": 426.6}
{"bond": "N-H", "radicals_formed": "CC(=O)[N]CCCCOC(C)=O + hydrogen atom, [H]", "enthalpy_of_homolysis_kj_per_mol": 454.8}